# Bonds broken and formed, calculated (gas phase, 298.15 K, bond dissociation enthalpies in kcal/mol, ±0.5 kcal/mol)

C=CCC(O)CC(N)=O + ClCl -> NC(=O)Cl + C=CCC(O)CCl; broken C-C in C=CCC(O)CC(N)=O 90.5, Cl-Cl in ClCl 57.8; formed C-Cl in NC(=O)Cl 84.4, C-Cl in C=CCC(O)CCl 85.8; ΔH 148.3 - 170.2 = -21.9 kcal/mol

COOC[SiH3] + Br -> [SiH3]CBr + COO; broken C-O in COOC[SiH3] 62.5, Br-H in Br 87.2; formed C-Br in [SiH3]CBr 67.4, O-H in COO 85.4; ΔH 149.7 - 152.8 = -3.1 kcal/mol

OCCC1C=CCCC1 + OO -> OC1C=CCCC1 + OCCO; broken C-C in OCCC1C=CCCC1 73.2, O-O in OO 50.1; formed C-O in OC1C=CCCC1 79.9, C-O in OCCO 95.7; ΔH 123.3 - 175.6 = -52.3 kcal/mol